Distorted molecules: computed forces (eV/Å, ±0.009) and positions (Å); atoms in the order of the SMILES, hydrogens last

N[C@H](C[C@H]1CO1)[C@@H]1CO1

Energy above the relaxed shape: 0.19 eV

{"atoms": ["N", "C", "C", "C", "C", "O", "C", "C", "O", "H", "H", "H", "H", "H", "H", "H", "H", "H", "H", "H"],
 "forces": [[-0.96, 0.75, -0.24], [0.14, -2.12, 0.47], [1.73, 0.14, 0.09], [-0.32, 1.21, 0.67], [-0.32, -1.36, -0.37], [-0.03, -0.26, 0.31], [-0.05, 0.18, -0.19], [1.28, 0.15, -0.69], [-0.61, -0.04, 0.73], [0.14, -0.42, -0.2], [0.1, 0.11, 0.05], [0.1, 0.3, -0.2], [-0.18, 0.25, -0.41], [-0.74, 0.11, 0.07], [-0.02, 0.0, -0.33], [0.35, 0.39, -0.49], [0.12, 0.27, 0.5], [-0.19, 0.28, 0.02], [-0.66, 0.27, 0.23], [0.13, -0.2, -0.02]],
 "positions": [[-1.59, -0.14, -0.14], [-0.33, -0.72, 0.16], [0.75, 0.31, 0.23], [0.66, 1.16, 1.44], [0.92, 2.63, 1.43], [-0.41, 2.14, 1.43], [0.04, -1.79, -0.87], [-0.45, -1.7, -2.24], [-1.01, -2.63, -1.36], [-1.81, 0.66, 0.44], [-2.33, -0.83, -0.1], [-0.34, -1.27, 1.13], [0.72, 0.94, -0.64], [1.76, -0.16, 0.22], [0.76, 0.68, 2.42], [1.19, 3.05, 0.49], [1.25, 3.12, 2.31], [0.96, -2.34, -0.68], [-1.01, -0.85, -2.56], [0.14, -2.12, -3.04]]}

CCC(=O)/C=C(/C)O

Energy above the relaxed shape: 4.40 eV

{"atoms": ["C", "C", "C", "O", "C", "C", "C", "O", "H", "H", "H", "H", "H", "H", "H", "H", "H", "H"],
 "forces": [[-1.27, -1.81, -8.55], [3.2, 4.73, 2.78], [3.77, -4.05, 0.24], [0.61, 0.39, 0.81], [-8.29, 4.31, -1.85], [6.73, -2.94, 1.95], [-1.12, -3.85, 1.03], [-19.79, 11.02, -2.77], [2.16, 2.52, 1.67], [-0.3, -2.38, 2.37], [-1.35, 1.04, 3.11], [0.58, -0.16, -0.03], [-2.54, -3.24, -1.44], [0.94, -0.36, 0.68], [-0.04, 3.41, 1.71], [0.91, 0.94, -0.18], [-0.68, -0.03, -2.84], [16.5, -9.55, 1.32]],
 "positions": [[2.62, -1.55, -0.45], [1.32, -0.97, -1.07], [0.61, -0.17, 0.05], [1.06, -0.29, 1.18], [-0.57, 0.38, -0.25], [-1.49, 0.95, 0.68], [-2.75, 1.62, 0.51], [-0.94, 0.86, 1.97], [3.35, -0.92, -0.2], [2.4, -2.36, 0.09], [3.17, -2.06, -1.56], [1.48, -0.21, -1.84], [0.67, -1.57, -1.51], [-0.99, 0.44, -1.28], [-2.68, 2.57, 0.81], [-3.58, 1.02, 0.98], [-2.93, 1.65, -0.49], [-0.27, 0.48, 2.07]]}

CC(=O)[C@H]1C=C1c1ccc(C)cc1

Energy above the relaxed shape: 1.80 eV

{"atoms": ["C", "C", "O", "C", "C", "C", "C", "C", "C", "C", "C", "C", "C", "H", "H", "H", "H", "H", "H", "H", "H", "H", "H", "H", "H"],
 "forces": [[-0.11, 3.11, 2.39], [-0.43, 2.98, -3.43], [-0.48, -2.07, 1.18], [3.38, -4.43, 4.03], [-0.77, 1.29, 0.47], [0.95, 2.12, -0.44], [-0.71, -5.28, -2.09], [0.93, 0.62, 1.3], [1.86, -7.47, -5.82], [-2.66, 6.04, 5.47], [-0.55, -0.75, -2.01], [2.22, -1.49, -3.34], [-1.76, 3.16, 3.18], [0.83, -1.55, -0.97], [-0.08, -0.84, 0.44], [-0.88, -1.12, -1.02], [-2.04, 2.65, -2.36], [0.43, -0.82, -0.57], [-0.57, 0.34, 0.42], [0.52, 1.21, 0.29], [0.49, -0.03, 0.27], [-0.23, 1.06, 0.42], [0.39, -0.65, 0.84], [-0.81, 1.66, 1.26], [0.07, 0.23, 0.09]],
 "positions": [[3.35, 0.81, -0.81], [2.43, 1.68, -1.59], [2.73, 2.86, -1.9], [1.2, 1.11, -2.29], [1.3, -0.42, -2.56], [0.53, -0.11, -1.57], [-0.27, -0.21, -0.4], [-0.8, -1.53, -0.17], [-1.62, -1.71, 0.97], [-2.07, -0.75, 1.67], [-2.99, -0.93, 2.88], [-1.65, 0.55, 1.44], [-0.75, 0.78, 0.33], [3.77, 0.06, -1.39], [2.76, 0.45, 0.0], [4.13, 1.51, -0.32], [0.62, 1.65, -2.89], [1.71, -1.09, -3.25], [-0.4, -2.35, -0.78], [-2.02, -2.76, 1.07], [-3.89, -1.5, 2.59], [-3.34, 0.0, 3.22], [-2.46, -1.42, 3.66], [-1.93, 1.36, 2.01], [-0.44, 1.78, 0.1]]}

O=C(Br)/C=C\[C@H](O)CF

Energy above the relaxed shape: 1.26 eV

{"atoms": ["O", "C", "Br", "C", "C", "C", "O", "C", "F", "H", "H", "H", "H", "H", "H"],
 "forces": [[1.44, -1.23, 0.9], [-0.95, 1.34, -0.03], [0.0, -0.2, -0.11], [-1.74, 1.89, -1.73], [5.73, -11.93, 2.28], [-1.56, -1.12, -0.87], [-1.64, 0.64, -0.97], [1.91, 1.17, -1.59], [0.2, -0.14, 0.96], [0.81, -0.23, 1.37], [-4.21, 9.81, -1.42], [-0.08, 1.03, -0.48], [1.25, -0.08, 1.35], [-0.77, -1.22, 0.35], [-0.39, 0.26, -0.03]],
 "positions": [[0.3, -2.13, -0.6], [-0.56, -1.76, -1.3], [-1.51, -2.9, -2.54], [-1.07, -0.38, -1.31], [-0.9, 0.62, -0.4], [0.0, 0.41, 0.87], [-0.42, 1.34, 1.82], [1.42, 0.62, 0.52], [2.18, 0.6, 1.66], [-1.7, -0.15, -2.23], [-1.24, 1.45, -0.51], [-0.09, -0.65, 1.27], [0.17, 1.35, 2.54], [1.66, 1.63, 0.05], [1.82, -0.19, -0.11]]}

O=[N+]([O-])Nc1ccc(C2CC2)cc1

Energy above the relaxed shape: 0.64 eV

{"atoms": ["O", "N", "O", "N", "C", "C", "C", "C", "C", "C", "C", "C", "C", "H", "H", "H", "H", "H", "H", "H", "H", "H", "H"],
 "forces": [[0.11, 0.74, 0.2], [1.5, 0.91, 0.26], [0.01, -0.48, -0.24], [-10.89, -3.47, -2.45], [1.82, 0.41, -0.13], [0.35, -0.09, -0.32], [0.05, 0.0, 0.07], [0.03, 0.0, -0.01], [0.0, 0.0, -0.01], [0.01, -0.02, 0.03], [0.0, 0.01, -0.01], [-0.03, -0.02, 0.02], [-0.18, 0.03, 0.05], [7.3, 1.97, 2.57], [-0.04, 0.01, -0.03], [0.01, -0.01, -0.01], [0.0, 0.0, -0.01], [0.0, 0.0, -0.01], [0.0, 0.01, -0.01], [-0.01, 0.0, 0.01], [0.0, 0.0, 0.01], [0.0, 0.0, 0.03], [-0.02, 0.0, 0.0]],
 "positions": [[1.83, -2.57, -2.45], [2.84, -1.91, -2.34], [3.97, -2.23, -2.66], [2.82, -0.57, -1.82], [1.63, -0.3, -0.98], [0.32, -0.3, -1.45], [-0.71, 0.05, -0.59], [-0.47, 0.42, 0.73], [-1.56, 0.81, 1.66], [-2.76, 1.57, 1.15], [-2.91, 0.14, 1.56], [0.85, 0.42, 1.18], [1.89, 0.05, 0.34], [3.62, -0.31, -1.55], [0.12, -0.57, -2.47], [-1.73, 0.04, -0.97], [-1.23, 1.06, 2.65], [-3.17, 2.34, 1.79], [-2.77, 1.8, 0.09], [-3.43, -0.07, 2.48], [-3.04, -0.6, 0.79], [1.07, 0.71, 2.2], [2.91, 0.05, 0.7]]}

C#CC[C@H]1C=C1C1CCC1

Energy above the relaxed shape: 0.25 eV

{"atoms": ["C", "C", "C", "C", "C", "C", "C", "C", "C", "C", "H", "H", "H", "H", "H", "H", "H", "H", "H", "H", "H", "H"],
 "forces": [[0.03, -0.02, -0.02], [-0.01, 0.0, 0.0], [0.02, 0.0, 0.0], [-0.03, 0.01, -0.01], [0.02, -0.09, -0.05], [0.03, 0.13, -0.11], [-0.2, -0.53, 0.49], [0.65, 5.5, -2.51], [0.18, -0.77, 0.17], [0.31, -0.26, 0.39], [-0.02, 0.01, 0.01], [-0.01, 0.0, 0.01], [0.0, 0.0, 0.0], [-0.01, -0.01, 0.02], [-0.01, 0.0, 0.01], [0.04, -0.01, 0.07], [-0.32, -3.2, 1.51], [-0.62, -0.8, -0.04], [0.06, -0.02, 0.05], [-0.11, 0.1, -0.03], [0.01, -0.04, 0.04], [-0.01, 0.0, 0.0]],
 "positions": [[-3.16, 0.41, 0.2], [-2.45, -0.24, -0.53], [-1.56, -1.03, -1.39], [-0.35, -1.57, -0.64], [0.93, -1.86, -1.38], [0.95, -0.81, -0.63], [1.64, 0.36, -0.04], [1.61, 0.25, 1.55], [0.37, 1.23, 1.49], [0.73, 1.61, 0.03], [-3.78, 0.98, 0.83], [-1.23, -0.42, -2.23], [-2.14, -1.86, -1.81], [-0.61, -2.17, 0.22], [1.42, -2.53, -2.06], [2.61, 0.48, -0.51], [1.53, -0.65, 1.99], [2.49, 0.84, 1.91], [0.32, 2.04, 2.22], [-0.55, 0.65, 1.52], [-0.09, 1.68, -0.68], [1.33, 2.52, -0.01]]}

C#C[C@H]1C(=O)N[C@@H]1C(F)(F)F

Energy above the relaxed shape: 6.10 eV

{"atoms": ["C", "C", "C", "C", "O", "N", "C", "C", "F", "F", "F", "H", "H", "H", "H"],
 "forces": [[-8.63, -1.77, 0.82], [-10.62, -1.92, 2.3], [14.36, 2.08, 9.93], [0.77, -2.87, -0.91], [-1.06, 3.5, 0.41], [-3.88, -3.6, -4.36], [2.45, 9.18, -3.31], [2.0, -7.9, -0.16], [-0.9, 0.78, 0.59], [-1.48, 2.37, -0.76], [1.33, 3.1, -0.97], [2.95, 0.55, 0.02], [4.3, 0.75, -9.58], [1.02, 0.49, 1.78], [-2.6, -4.72, 4.21]],
 "positions": [[-3.01, -0.08, -0.28], [-1.89, 0.25, -0.31], [-0.78, 0.44, -0.68], [-0.04, 1.63, 0.45], [-0.38, 2.71, 0.63], [0.91, 0.87, 1.07], [0.39, -0.52, 0.35], [1.54, -0.91, -0.4], [1.23, -2.09, -1.13], [2.57, -1.53, 0.44], [2.07, -0.21, -1.29], [-4.15, -0.3, -0.23], [-0.33, 0.5, -1.46], [1.52, 0.97, 1.82], [0.09, -1.21, 0.93]]}

C=C(C)C[C@H](O)[C@H](O)S(C)(=O)=O

Energy above the relaxed shape: 6.98 eV

{"atoms": ["C", "C", "C", "C", "C", "O", "C", "O", "S", "C", "O", "O", "H", "H", "H", "H", "H", "H", "H", "H", "H", "H", "H", "H", "H", "H"],
 "forces": [[-5.1, 1.56, 0.94], [5.21, 2.4, 0.94], [0.38, -3.36, -2.67], [-6.44, 2.95, -0.14], [6.98, 2.84, -0.04], [-3.17, 0.97, 0.29], [-0.91, -4.78, -2.19], [5.55, -4.01, 4.96], [-1.33, 6.1, 6.87], [-10.98, 4.15, -2.47], [3.07, -3.29, -1.19], [0.9, 0.89, -2.07], [-0.61, -0.27, -0.32], [4.26, -2.18, -1.71], [-2.04, -0.16, 0.71], [1.89, 1.03, -0.68], [-0.39, 0.39, 1.66], [2.02, -0.95, 1.21], [0.0, -2.5, -1.35], [-1.05, 0.59, 0.7], [0.46, -1.1, -0.77], [-2.99, 2.04, -0.45], [-4.79, 2.41, -2.86], [0.68, 2.59, 1.86], [2.21, 0.69, -0.59], [6.19, -9.03, -0.63]],
 "positions": [[2.43, 0.42, -0.84], [1.26, 0.2, -1.55], [1.34, -0.49, -2.82], [0.12, 0.93, -1.21], [-1.13, -0.15, -0.83], [-2.26, 0.53, -0.75], [-0.66, -0.69, 0.52], [-1.79, -1.48, 0.78], [-0.51, 0.43, 1.77], [-0.4, -0.37, 3.4], [-1.68, 1.45, 1.83], [0.83, 0.94, 1.88], [2.52, 1.04, 0.06], [3.28, 0.05, -1.16], [2.44, -0.83, -3.02], [0.56, -1.36, -2.73], [1.14, -0.03, -3.83], [-0.51, 1.45, -2.09], [0.21, 1.84, -0.43], [-1.0, -0.95, -1.58], [-2.28, 1.22, -0.02], [0.39, -1.39, 0.58], [-2.56, -1.28, 0.43], [-0.68, -0.06, 4.34], [-1.57, -0.9, 3.44], [0.02, -1.17, 3.33]]}